Bond dissociation enthalpy by substituent, computed (isolated molecules, 298.15 K, ±0.5 kcal/mol):

substituent	molecule	product	bond dissociation enthalpy (kcal/mol)
dimethoxyphosphoryl	CNC(=O)CP(=O)(OC)OC	[CH2]NC(=O)CP(=O)(OC)OC + [H]	93.3
azidocarbonyl	CNC(=O)CC(=O)N=[N+]=[N-]	[CH2]NC(=O)CC(=O)N=[N+]=[N-] + [H]	93.6
trimethylsilyl	CNC(=O)C[Si](C)(C)C	[CH2]NC(=O)C[Si](C)(C)C + [H]	93.5
methoxy	CNC(=O)COC	[CH2]NC(=O)COC + [H]	93.4
benzyl	CNC(=O)CCc1ccccc1	[CH2]NC(=O)CCc1ccccc1 + [H]	93.9
methylthio	CNC(=O)CSC	[CH2]NC(=O)CSC + [H]	93.5
amino	CNC(=O)CN	[CH2]NC(=O)CN + [H]	93.1
phenyl	CNC(=O)Cc1ccccc1	[CH2]NC(=O)Cc1ccccc1 + [H]	93.5
mercapto	CNC(=O)CS	[CH2]NC(=O)CS + [H]	93.6
methylsulfinyl	CNC(=O)CS(C)=O	[CH2]NC(=O)CS(C)=O + [H]	93.3
4-methoxyphenyl	CNC(=O)Cc1ccc(OC)cc1	[CH2]NC(=O)Cc1ccc(OC)cc1 + [H]	93.4
4-nitrophenyl	CNC(=O)Cc1ccc([N+](=O)[O-])cc1	[CH2]NC(=O)Cc1ccc([N+](=O)[O-])cc1 + [H]	94.1
4-(trifluoromethyl)phenyl	CNC(=O)Cc1ccc(C(F)(F)F)cc1	[CH2]NC(=O)Cc1ccc(C(F)(F)F)cc1 + [H]	93.7
chloromethyl	CNC(=O)CCCl	[CH2]NC(=O)CCCl + [H]	94.1
2-oxopropyl	CNC(=O)CCC(C)=O	[CH2]NC(=O)CCC(C)=O + [H]	93.3
dihydroxyboryl	CNC(=O)CB(O)O	[CH2]NC(=O)CB(O)O + [H]	94.1
cyanomethyl	CNC(=O)CCC#N	[CH2]NC(=O)CCC#N + [H]	94.1
4-pyridyl	CNC(=O)Cc1ccncc1	[CH2]NC(=O)Cc1ccncc1 + [H]	93.7
dimethoxyphosphoryloxy	CNC(=O)COP(=O)(OC)OC	[CH2]NC(=O)COP(=O)(OC)OC + [H]	93.7
4-aminophenyl	CNC(=O)Cc1ccc(N)cc1	[CH2]NC(=O)Cc1ccc(N)cc1 + [H]	93.3
carbamoyl	CNC(=O)CC(N)=O	[CH2]NC(=O)CC(N)=O + [H]	93.7
methylsulfonyl	CNC(=O)CS(C)(=O)=O	[CH2]NC(=O)CS(C)(=O)=O + [H]	93.7
methoxymethyl	CNC(=O)CCOC	[CH2]NC(=O)CCOC + [H]	93.2
azido	CNC(=O)CN=[N+]=[N-]	[CH2]NC(=O)CN=[N+]=[N-] + [H]	93.7
allyl	C=CCCC(=O)NC	[CH2]NC(=O)CCC=C + [H]	93.6
nitrooxy	CNC(=O)CO[N+](=O)[O-]	[CH2]NC(=O)CO[N+](=O)[O-] + [H]	94.4
fluoromethyl	CNC(=O)CCF	[CH2]NC(=O)CCF + [H]	93.4
chloro	CNC(=O)CCl	[CH2]NC(=O)CCl + [H]	93.9
2-hydroxyethyl	CNC(=O)CCCO	[CH2]NC(=O)CCCO + [H]	93.8
hydroperoxy	CNC(=O)COO	[CH2]NC(=O)COO + [H]	93.6
hydroxy	CNC(=O)CO	[CH2]NC(=O)CO + [H]	94.2
2-furyl	CNC(=O)Cc1ccco1	[CH2]NC(=O)Cc1ccco1 + [H]	93.6
trifluoromethoxy	CNC(=O)COC(F)(F)F	[CH2]NC(=O)COC(F)(F)F + [H]	94.1
methylperoxy	CNC(=O)COOC	[CH2]NC(=O)COOC + [H]	93.6
oxiranyl	CNC(=O)CC1CO1	[CH2]NC(=O)CC1CO1 + [H]	93.4
silyl	CNC(=O)C[SiH3]	[CH2]NC(=O)C[SiH3] + [H]	94.0
4-fluorophenyl	CNC(=O)Cc1ccc(F)cc1	[CH2]NC(=O)Cc1ccc(F)cc1 + [H]	93.5
hydroxymethyl	CNC(=O)CCO	[CH2]NC(=O)CCO + [H]	94.0
H	N-methylacetamide (CNC(C)=O)	[CH2]NC(C)=O + [H]	93.7
formyl	CNC(=O)CC=O	[CH2]NC(=O)CC=O + [H]	93.5